Calculated torsional profiles of C=C/C=C/Cl (gas phase, the rest relaxed at each angle, atoms numbered as in the SMILES, hydrogens last, ±0.004 eV)

C1-C2-C3-C4 angle (degrees): torsional energy (eV)
- -150: 0.072
- -120: 0.231
- -90: 0.254
- -60: 0.160
- -30: 0.128
- 0: 0.158
- 30: 0.128
- 60: 0.160
- 90: 0.254
- 120: 0.231
- 150: 0.072
- 180: 0.000